Computed electron affinities of radicals (isolated molecules, 298.15 K, machine-learned potential, ±2 kJ/mol):

radical                          anion                             electron affinity (kJ/mol)
CC(=O)[C](O)C(O)C[N+](=O)[O-]    CC(=O)[C-](O)C(O)C[N+](=O)[O-]    206
CC(=O)[CH]CC(O)C(C)O             CC(=O)[CH-]CC(O)C(C)O             238
CC(=O)CCC([O])C(C)O              CC(=O)CCC([O-])C(C)O              252
[CH2]C(=O)CCC(O)C(C)O            [CH2-]C(=O)CCC(O)C(C)O            257
CC(=O)CCC(O)C(C)[O]              CC(=O)CCC(O)C(C)[O-]              258
CC#CC(O)C([O])COC                CC#CC(O)C([O-])COC                265
CC(=O)[CH]C(O)C(O)CBr            CC(=O)[CH-]C(O)C(O)CBr            268
[CH2]C(=O)CC(O)C(O)CBr           [CH2-]C(=O)CC(O)C(O)CBr           271
CC#CC([O])C(O)COC                CC#CC([O-])C(O)COC                272
CC(=O)[CH]C(O)C(O)c1ccncc1       CC(=O)[CH-]C(O)C(O)c1ccncc1       272
[CH2]C(=O)CC(O)C(O)c1ccncc1      [CH2-]C(=O)CC(O)C(O)c1ccncc1      273
[CH2]C(=O)C(O)C(O)C[N+](=O)[O-]  [CH2-]C(=O)C(O)C(O)C[N+](=O)[O-]  280
CC(=O)CC([O])C(O)CBr             CC(=O)CC([O-])C(O)CBr             284
CC#CCC(O)C([O])c1cccs1           CC#CCC(O)C([O-])c1cccs1           286
CC#CCC([O])C(O)c1cccs1           CC#CCC([O-])C(O)c1cccs1           289
CC(=O)CC(O)C([O])c1ccncc1        CC(=O)CC(O)C([O-])c1ccncc1        307
CC(=O)CC(O)C([O])CBr             CC(=O)CC(O)C([O-])CBr             318
CC(=O)CC([O])C(O)c1ccncc1        CC(=O)CC([O-])C(O)c1ccncc1        320
CC(=O)C([O])C(O)C[N+](=O)[O-]    CC(=O)C([O-])C(O)C[N+](=O)[O-]    333
CC(=O)C(O)C([O])C[N+](=O)[O-]    CC(=O)C(O)C([O-])C[N+](=O)[O-]    343